## Deprotonation enthalpies of Oc1cocn1, calculated (isolated molecules, 298.15 K, ±1.8 kJ/mol)

| ion formed | atom | deprotonation enthalpy (kJ/mol) |
| --- | --- | --- |
| [O-]c1cocn1 | O | 1462.3 |